Proton affinities, calculated (gas phase, 298.15 K, machine-learned potential, ±2 kJ/mol):

O=C1C=C(c2cccs2)C(=O)O1

ion formed	atom	proton affinity (kJ/mol)
O=C1OC(=[OH+])C=C1c1cccs1	O	820
O=C1C=C(c2cccs2)C(=[OH+])O1	O	778

O=C1C=C(c2ccncc2)C(=O)O1

ion formed	atom	proton affinity (kJ/mol)
O=C1C=C(c2cc[nH+]cc2)C(=O)O1	N	902
O=C1OC(=[OH+])C=C1c1ccncc1	O	782
O=C1C=C(c2ccncc2)C(=[OH+])O1	O	768

O=C1C=CC(=O)O1

ion formed	atom	proton affinity (kJ/mol)
O=C1C=CC(=[OH+])O1	O	763

O=CC1=CC(=O)OC1=O

ion formed	atom	proton affinity (kJ/mol)
O=CC1=CC(=O)OC1=[OH+]	O	769
O=C1C=C(C=[OH+])C(=O)O1	O	753
O=CC1=CC(=[OH+])OC1=O	O	742

C#CC1CC(Br)C(=O)O1

ion formed	atom	proton affinity (kJ/mol)
C#CC1CC(Br)C(=[OH+])O1	O	819
C#CC1CC(Br)C(=O)[OH+]1	O	741

C#CC1CC(Br)OC1=O

ion formed	atom	proton affinity (kJ/mol)
C#CC1CC(Br)OC1=[OH+]	O	805